Computed geometry (isolated molecules, Å, at the energy minimum):

26
C9H13NO3
H 0.561 0.965 2.795
C -1.081 2.184 -1.289
C -2.031 0.794 0.537
C 0.985 -0.304 -0.933
H 0.537 -0.707 3.404
C 1.330 -1.787 -0.951
H -2.530 1.670 0.930
H 0.108 -3.476 -0.692
H 1.545 0.205 -1.715
C -0.543 -0.276 -1.164
C -1.277 0.888 -0.557
H 2.499 0.204 0.507
H -0.022 2.436 -1.375
N 0.143 -2.481 -0.843
H -1.587 3.003 -0.782
C -0.989 -1.681 -0.781
H 1.086 1.289 0.519
O 2.429 -2.278 -1.008
H -1.473 2.113 -2.306
O 0.802 -0.551 1.408
H -0.704 -0.239 -2.249
H 2.077 0.041 2.928
C 1.010 -0.028 2.701
C 1.408 0.247 0.419
O -2.097 -2.085 -0.546
H -2.185 -0.146 1.045

Structure: C=C(C)[C@@H]1C(=O)NC(=O)[C@@H]1COC

26
C9H13NO3
O 0.159 0.726 3.050
C 1.677 1.832 -1.680
H -0.218 -0.868 -2.781
H -1.125 2.693 1.869
O -1.218 -1.611 1.043
C -0.238 0.583 -0.528
H 1.181 2.803 -1.682
C 0.542 -0.100 -2.762
C -1.570 -2.924 1.418
H 0.630 -1.717 1.956
C 0.657 0.733 -1.726
N -0.729 1.950 1.317
H -1.161 -3.656 0.715
C -0.034 0.893 1.873
H 1.538 0.163 0.664
O -1.377 2.745 -0.738
H 1.202 -0.026 -3.615
H 2.283 1.778 -0.774
C 0.180 -1.438 0.999
C 0.456 0.023 0.725
H 2.344 1.781 -2.537
C -0.854 1.897 -0.062
H -1.081 -0.064 -0.778
H -1.206 -3.155 2.422
H 0.618 -2.059 0.208
H -2.654 -2.983 1.405

Structure: C=C(C)[C@@H]1C(=O)NC(=O)[C@H]1COC